Computed bond strengths of CCCCc1cccc(S)c1 (isolated molecules, 298.15 K, ±0.5 kcal/mol)

bond: radicals formed | bond dissociation enthalpy (kcal/mol)
C-H: CCCCc1[c]ccc(S)c1 + hydrogen atom ([H]) | 113.2
C-H: CCCCc1cc[c]c(S)c1 + hydrogen atom ([H]) | 113.1
C-H: CCCCc1[c]c(S)ccc1 + hydrogen atom ([H]) | 112.6
C-H: CCCCc1c[c]cc(S)c1 + hydrogen atom ([H]) | 112.4
C-C: [CH2]CCC + Sc1c[c]ccc1 | 102.9
C-H: [CH2]CCCc1cccc(S)c1 + hydrogen atom ([H]) | 101.4
C-H: CC[CH]Cc1cccc(S)c1 + hydrogen atom ([H]) | 99.3
C-H: C[CH]CCc1cccc(S)c1 + hydrogen atom ([H]) | 98.7
C-C: methyl radical ([CH3]) + [CH2]CCc1cccc(S)c1 | 89.5
C-C: ethyl radical ([CH2]C) + [CH2]Cc1cccc(S)c1 | 89.1
C-H: CCC[CH]c1cccc(S)c1 + hydrogen atom ([H]) | 87.9
C-S: CCCCc1c[c]ccc1 + sulfanyl radical ([SH]) | 87.7
S-H: CCCCc1cccc([S])c1 + hydrogen atom ([H]) | 80.2
C-C: [CH2]CC + [CH2]c1cccc(S)c1 | 77.4